## Calculated isomers (isolated molecules, 298.15 K, ±1 kJ/mol)

### C5H7F3O3

isomer	relative enthalpy (kJ/mol)
O[C@@H](COC(F)(F)F)[C@@H]1CO1	0.0
O[C@@H](COC(F)(F)F)[C@H]1CO1	1.0

### C14H11N

isomer	relative enthalpy (kJ/mol)
C#C[C@@H]1C[C@@H]1/C=C/c1ccc(C#N)cc1	0.0
C#C[C@@H]1C[C@H]1/C=C/c1ccc(C#N)cc1	0.6
C#C[C@@H]1C[C@H]1/C=C\c1ccc(C#N)cc1	5.6
C#C[C@@H]1C[C@@H]1/C=C\c1ccc(C#N)cc1	8.2